Computed proton affinities (gas phase, 298.15 K, ±2 kJ/mol):

**Oc1ccc2cccc(O)c2c1**

ion formed: atom; proton affinity (kJ/mol)
Oc1cccc2ccc([OH2+])cc12: O; 760.5
Oc1ccc2cccc([OH2+])c2c1: O; 758.6

**OCc1cccc(Cc2ccccc2)c1**

[OH2+]Cc1cccc(Cc2ccccc2)c1: O; 814.7

**CC(C)c1cnc(CO)nc1**

CC(C)c1cnc(CO)[nH+]c1: N; 941.1